# Reaction enthalpies from bond strengths (calculated, gas phase, 298.15 K, bond dissociation enthalpies in kJ/mol, ±2 kJ/mol)

C=CCC(=NO)C(F)(F)F + hydrogen bromide, Br → C=CCBr + ON=CC(F)(F)F: ΔH 37.0 kJ/mol
  broken: C-C in C=CCC(=NO)C(F)(F)F 359.5, Br-H in hydrogen bromide, Br 364.7
  formed: C-Br in C=CCBr 234.9, C-H in ON=CC(F)(F)F 452.3

C=CCC(=NO)C1CO1 + hydrogen sulfide, S → C=CS + CC(=NO)C1CO1: ΔH 11.0 kJ/mol
  broken: C-C in C=CCC(=NO)C1CO1 363.2, S-H in hydrogen sulfide, S 380.5
  formed: C-S in C=CS 360.7, C-H in CC(=NO)C1CO1 372.0

C=CCC(C)=NO + hydrogen sulfide, S → C=CS + CC(C)=NO: ΔH 13.1 kJ/mol
  broken: C-C in C=CCC(C)=NO 364.9, S-H in hydrogen sulfide, S 380.5
  formed: C-S in C=CS 360.7, C-H in CC(C)=NO 371.6

C=CCC(CCC)=NO + chlorine, ClCl → hydrogen chloride, Cl + C=CCC(CC(C)Cl)=NO: ΔH -134.1 kJ/mol
  broken: H-C in C=CCC(CCC)=NO 413.8, Cl-Cl in chlorine, ClCl 242.0
  formed: H-Cl in hydrogen chloride, Cl 431.1, C-Cl in C=CCC(CC(C)Cl)=NO 358.8